Bonds broken and formed, computed (gas phase, 298.15 K, bond dissociation enthalpies in kcal/mol, machine-learned potential, ±0.6 kcal/mol)

CSc1ccc(NC(C)=O)nn1 + F → CSc1ccc(F)nn1 + CC(N)=O
Broken: C-N in CSc1ccc(NC(C)=O)nn1 111.7, F-H in F 136.3
Formed: C-F in CSc1ccc(F)nn1 125.1, N-H in CC(N)=O 111.6
ΔH = 248.0 - 236.7 = 11.3 kcal/mol